Bond dissociation enthalpies, computed (isolated molecules, 298.15 K, ±0.02 eV)

FC(F)(F)COCS

bond,radicals formed,bond dissociation enthalpy (eV)
C-F,[F] + F[C](F)COCS,5.503
C-C,F[C](F)F + [CH2]OCS,4.129
C-O,[CH2]C(F)(F)F + [O]CS,3.692
C-O,[O]CC(F)(F)F + [CH2]S,3.512
C-S,[CH2]OCC(F)(F)F + [SH],3.184
C-H,FC(F)(F)[CH]OCS + [H],4.214
C-H,FC(F)(F)CO[CH]S + [H],4.106
S-H,FC(F)(F)COC[S] + [H],3.788

COc1cnc(C(C)c2c[nH]cn2)c(NO)c1

bond,radicals formed,bond dissociation enthalpy (eV)
C-O,[CH3] + CC(c1c[nH]cn1)c1ncc([O])cc1NO,2.732
C-O,C[O] + CC(c1c[nH]cn1)c1nc[c]cc1NO,4.385
C-C,COc1cn[c]c(NO)c1 + C[CH]c1c[nH]cn1,3.966
C-C,COc1cnc([CH]c2c[nH]cn2)c(NO)c1 + [CH3],3.356
C-C,C[CH]c1ncc(OC)cc1NO + [c]1c[nH]cn1,4.318
C-N,COc1c[c]c(C(C)c2c[nH]cn2)nc1 + [NH]O,3.865
N-O,COc1cnc(C(C)c2c[nH]cn2)c([NH])c1 + [OH],2.300
C-H,[CH2]Oc1cnc(C(C)c2c[nH]cn2)c(NO)c1 + [H],4.222
C-H,COc1[c]nc(C(C)c2c[nH]cn2)c(NO)c1 + [H],4.617
C-H,COc1cnc([C](C)c2c[nH]cn2)c(NO)c1 + [H],3.689
C-H,[CH2]C(c1c[nH]cn1)c1ncc(OC)cc1NO + [H],4.431
C-H,COc1cnc(C(C)c2[c][nH]cn2)c(NO)c1 + [H],5.250
N-H,COc1cnc(C(C)C2=C[N]C=N2)c(NO)c1 + [H],4.068
C-H,COc1cnc(C(C)c2c[nH][c]n2)c(NO)c1 + [H],5.087
N-H,COc1cnc(C(C)c2c[nH]cn2)c([N]O)c1 + [H],3.411
O-H,COc1cnc(C(C)c2c[nH]cn2)c(N[O])c1 + [H],3.119
C-H,COc1[c]c(NO)c(C(C)c2c[nH]cn2)nc1 + [H],4.931